Geometry and vibrations (computed, isolated molecules, Å, at the energy minimum)

**CC(=O)O[C@@H]1CCC=C[C@@H]1Cc1ccccc1, C15H18O2**

Harmonic vibrations (cm^-1): 22, 41, 48, 57, 73, 90, 107, 143, 193, 222, 246, 269, 341, 366, 405, 412, 416, 444, 520, 577, 589, 608, 618, 629, 646, 684, 712, 758, 779, 814, 833, 858, 883, 897, 926, 951, 956, 986, 987, 993, 1004, 1007, 1019, 1033, 1050, 1061, 1070, 1079, 1101, 1109, 1120, 1171, 1189, 1196, 1198, 1221, 1234, 1263, 1284, 1287, 1329, 1342, 1354, 1367, 1369, 1383, 1389, 1401, 1416, 1434, 1479, 1481, 1486, 1487, 1495, 1496, 1532, 1632, 1654, 1702, 1796, 2999, 3028, 3040, 3045, 3062, 3072, 3097, 3099, 3110, 3135, 3145, 3163, 3169, 3171, 3179, 3185, 3195, 3207
Zero-point energy: 187.2 kcal/mol
Entropy at 298.15 K (vibrations below 60 cm^-1 counted as 60): 532.5 J/(mol K)
Rotational constants (GHz): 0.709, 0.363, 0.282

35
CC(=O)O[C@@H]1CCC=C[C@@H]1Cc1ccccc1 C15H18O2
C -1.382 3.080 0.693
H -0.364 -0.141 -1.232
C -0.951 1.924 -1.486
C 0.949 -2.145 0.609
C -0.333 -1.752 0.987
C -1.395 -2.627 0.745
H -2.397 -2.341 1.040
H 3.258 2.246 -0.217
H 0.347 0.026 1.962
H -1.906 1.845 2.300
H -2.015 -4.524 -0.038
O 1.725 0.435 -2.231
H -1.490 3.995 -1.231
H -1.601 3.981 1.254
H 0.130 3.621 -0.700
C 1.170 -3.377 0.000
C -1.543 1.892 1.279
C -0.894 3.239 -0.716
H -0.398 1.991 -2.421
H 2.171 -3.662 -0.289
H 1.782 -1.479 0.796
H -1.988 1.685 -1.732
H 4.025 1.049 -1.293
O 0.942 1.089 -0.223
C -0.587 -0.402 1.598
H -1.254 -0.506 2.458
C 3.257 1.209 -0.545
H -2.179 0.126 0.279
H 0.273 -5.193 -0.712
C -1.237 0.579 0.610
H 3.452 0.589 0.329
C 0.104 -4.236 -0.239
C -1.181 -3.858 0.138
C 1.915 0.862 -1.122
C -0.406 0.778 -0.650

**CC(=O)O[C@@H]1CCC=C[C@H]1Cc1ccccc1, C15H18O2**

Harmonic vibrations (cm^-1): 30, 42, 48, 71, 90, 96, 107, 134, 190, 228, 243, 298, 339, 347, 392, 410, 412, 464, 502, 522, 548, 603, 611, 628, 648, 693, 710, 755, 760, 829, 851, 859, 885, 904, 926, 947, 965, 987, 990, 1004, 1010, 1014, 1019, 1049, 1054, 1068, 1072, 1088, 1102, 1115, 1140, 1168, 1175, 1199, 1218, 1235, 1244, 1267, 1280, 1286, 1324, 1339, 1343, 1355, 1372, 1377, 1400, 1405, 1417, 1431, 1479, 1485, 1486, 1487, 1492, 1499, 1533, 1632, 1653, 1702, 1790, 3011, 3026, 3028, 3039, 3060, 3066, 3074, 3076, 3102, 3137, 3146, 3166, 3172, 3172, 3177, 3184, 3194, 3206
Zero-point energy: 187.1 kcal/mol
Entropy at 298.15 K (vibrations below 60 cm^-1 counted as 60): 529.3 J/(mol K)
Rotational constants (GHz): 0.793, 0.367, 0.287

35
CC(=O)O[C@@H]1CCC=C[C@H]1Cc1ccccc1 C15H18O2
H -1.444 -0.791 -3.895
H -1.411 0.219 0.964
C 0.701 -0.792 -3.794
H 1.544 -0.358 1.183
O -1.998 1.856 -0.515
C -0.909 0.729 3.606
C 0.357 -1.454 -1.091
C -0.375 1.455 2.379
H -0.339 -1.114 4.710
H 0.842 -2.190 2.932
C 1.635 -1.308 -1.633
C -0.814 1.865 -0.744
C -0.268 -0.619 3.750
H 0.341 1.768 -2.518
H 0.819 -2.662 0.600
C -0.576 -0.935 -3.266
H 2.806 -0.872 -3.375
H -0.849 -2.125 0.537
H 0.592 3.233 -1.574
H 0.654 1.776 2.556
H -1.995 0.616 3.536
C 0.181 -1.807 0.361
C 0.511 -0.679 1.356
C -0.387 0.536 1.173
H -1.742 -1.370 -1.518
H -0.972 2.339 2.157
C -0.744 -1.264 -1.923
H -0.724 1.323 4.502
H -0.913 3.035 -2.511
H 0.834 -0.542 -4.837
O 0.105 1.260 0.030
C 0.387 -1.221 2.756
H 2.502 -1.455 -1.001
C 1.809 -0.978 -2.972
C -0.160 2.526 -1.919

**CS(=O)(=O)c1ccc(Cc2ccccc2)nc1, C13H13NO2S**

Harmonic vibrations (cm^-1): 16, 27, 33, 47, 88, 147, 174, 208, 217, 265, 310, 318, 342, 375, 408, 411, 437, 469, 479, 532, 548, 596, 628, 644, 673, 710, 754, 773, 782, 826, 849, 859, 880, 930, 943, 968, 976, 979, 988, 1001, 1006, 1019, 1040, 1050, 1096, 1129, 1147, 1160, 1175, 1194, 1200, 1224, 1250, 1276, 1320, 1331, 1340, 1353, 1365, 1382, 1404, 1460, 1462, 1485, 1489, 1508, 1532, 1607, 1630, 1633, 1652, 3059, 3062, 3120, 3166, 3168, 3175, 3180, 3189, 3189, 3194, 3197, 3208, 3209
Zero-point energy: 148.2 kcal/mol
Entropy at 298.15 K (vibrations below 60 cm^-1 counted as 60): 516.4 J/(mol K)
Rotational constants (GHz): 1.047, 0.190, 0.186

30
CS(=O)(=O)c1ccc(Cc2ccccc2)nc1 C13H13NO2S
H 3.994 1.950 0.128
H -0.683 -2.482 0.155
C 1.198 -1.404 -1.504
H 2.424 -2.713 0.548
C -0.152 -0.848 -1.138
O -4.392 1.943 -1.081
C -1.640 0.881 -1.329
H 4.883 0.507 1.932
C 3.649 0.931 0.225
H -2.787 2.818 1.034
H 2.310 1.065 -1.451
O -4.919 0.093 0.506
H 4.092 -1.829 2.137
C 2.256 -0.883 -0.559
H -4.454 2.654 1.658
C -3.552 2.121 1.364
C -2.189 -0.949 0.127
H -2.875 -1.437 0.804
H 1.174 -2.492 -1.462
C 4.149 0.120 1.240
H -3.195 1.497 2.178
C 3.705 -1.192 1.354
C -0.984 -1.523 -0.241
C 2.707 0.433 -0.667
C 2.763 -1.689 0.458
S -4.018 1.090 0.007
H -1.900 1.823 -1.793
N -0.478 0.331 -1.681
H 1.425 -1.101 -2.525
C -2.512 0.285 -0.425

**COC(=O)N(O)[C@@H]1C[C@@]1(C)NO, C6H12N2O4**

Harmonic vibrations (cm^-1): 50, 71, 77, 127, 136, 153, 165, 192, 211, 264, 294, 298, 321, 355, 396, 413, 433, 435, 528, 620, 670, 753, 787, 819, 888, 907, 938, 980, 989, 1016, 1054, 1065, 1089, 1120, 1142, 1160, 1188, 1222, 1248, 1292, 1314, 1368, 1386, 1422, 1423, 1477, 1483, 1494, 1497, 1498, 1511, 1526, 1528, 1757, 3045, 3069, 3122, 3142, 3152, 3154, 3162, 3184, 3259, 3474, 3629, 3840
Zero-point energy: 122.6 kcal/mol
Entropy at 298.15 K (vibrations below 60 cm^-1 counted as 60): 477.4 J/(mol K)
Rotational constants (GHz): 2.004, 0.503, 0.439

24
COC(=O)N(O)[C@@H]1C[C@@]1(C)NO C6H12N2O4
C -1.708 0.303 -1.697
H 0.168 1.384 1.041
H 3.194 -2.763 0.614
C -0.085 0.607 0.332
O 1.321 1.207 -1.435
H 2.265 1.022 -1.587
O 3.158 -0.387 -0.598
H 3.736 -1.448 1.673
N 0.966 0.181 -0.529
H -0.983 -1.409 0.352
H -1.510 -0.326 1.733
H -1.498 1.160 -2.338
H -2.746 0.005 -1.833
H -2.121 2.550 -0.320
C 2.894 -2.079 1.403
O -3.630 1.430 0.170
H 2.530 -2.624 2.265
C -1.472 0.657 -0.255
H -3.931 1.466 1.080
C 2.070 -0.488 -0.067
N -2.230 1.751 0.298
O 1.788 -1.277 0.971
C -1.117 -0.409 0.732
H -1.060 -0.514 -2.005

**COC(=O)N(O)[C@@H]1C[C@]1(C)NO, C6H12N2O4**

Harmonic vibrations (cm^-1): 46, 80, 108, 123, 151, 155, 179, 202, 230, 261, 303, 310, 344, 398, 414, 429, 475, 499, 550, 578, 674, 771, 786, 808, 856, 911, 933, 949, 999, 1014, 1028, 1070, 1085, 1114, 1143, 1162, 1188, 1223, 1259, 1286, 1348, 1366, 1393, 1412, 1434, 1483, 1490, 1496, 1498, 1511, 1514, 1534, 1541, 1751, 3037, 3070, 3109, 3136, 3139, 3155, 3159, 3183, 3258, 3502, 3605, 3768
Zero-point energy: 122.9 kcal/mol
Entropy at 298.15 K (vibrations below 60 cm^-1 counted as 60): 467.4 J/(mol K)
Rotational constants (GHz): 1.770, 0.596, 0.496

24
COC(=O)N(O)[C@@H]1C[C@]1(C)NO C6H12N2O4
N -0.448 -0.280 -2.242
H -0.486 1.880 3.854
H 0.688 2.968 3.062
H 2.356 0.428 -0.492
N -0.844 -0.054 0.492
O -1.846 -1.042 0.356
C 0.429 -0.517 0.065
H -1.913 -1.349 -1.735
H 0.882 -2.708 -2.047
C -0.240 2.421 2.946
C -1.050 0.725 1.591
C 1.508 -1.837 -1.870
H -1.055 3.095 2.697
H -2.494 -0.754 1.024
H 2.030 -1.587 -2.794
H 0.905 -1.245 0.711
C 1.294 0.462 -0.680
H 2.256 -2.087 -1.118
O -1.288 -1.428 -2.464
H -0.105 -0.077 -3.174
H 0.865 1.439 -0.832
O -0.004 1.507 1.867
C 0.662 -0.677 -1.419
O -2.102 0.715 2.202